**Calculated heats of reaction (isolated molecules, 298.15 K, machine-learned potential, ±4 kJ/mol)**

reaction: type | heat of reaction (kJ/mol)
- C=C(C)C(=O)CCC(=O)c1ccc(OC)cc1 + methanol, CO → C=C(C)C(=O)CCC(O)(OC)c1ccc(OC)cc1: addition of methanol to the carbonyl group | -30.6
- C=COc1nccc2nc(NO)ccc12 + chlorine, ClCl → C=COc1ncc(Cl)c2nc(NO)ccc12 + hydrogen chloride, Cl: chlorination of the aromatic ring | -112.9